Electron affinities of radicals (calculated, gas phase, 298.15 K, machine-learned potential, ±0.4 kcal/mol)

radical: anion; electron affinity (kcal/mol)
[O]Cc1cccs1: [O-]Cc1cccs1; 51.7